**Isomers (computed, gas phase, 298.15 K)**

**C5H6BrNO3 (±0.009 eV)**

isomer	relative enthalpy (eV)
O=C(/C=C/CBr)C[N+](=O)[O-]	0.000
O=C(/C=C\CBr)C[N+](=O)[O-]	0.070

**C7H11F3O3S (±0.01 eV)**

isomer	relative enthalpy (eV)
C[C@@H](CC(F)(F)F)OC(=O)C[S@@](C)=O	0.000
C[C@@H](CC(F)(F)F)OC(=O)C[S@](C)=O	0.003

**C11H7NO (±0.02 eV)**

isomer	relative enthalpy (eV)
c1ccc2c(c1)ccc1ncoc12	0.000
c1ccc2c(c1)ncc1occc12	0.388